Bond lengths and angles (calculated, isolated molecules, atoms numbered as in the SMILES, hydrogens last)

COc1cccc(S(=O)(=O)NCC(C)C)c1

bond,length (Å)
C1-O2,1.417
O2-C3,1.355
C3:C4,1.399
C4:C5,1.383
C5:C6,1.395
C6:C7,1.386
C7-S8,1.766
S8=O9,1.425
S8=O10,1.427
S8-N11,1.633
N11-C12,1.462
C12-C13,1.523
C13-C14,1.523
C13-C15,1.522
C7:C16,1.396
C16:C3,1.390

angle,value (degrees)
C1-O2-C3,116.9
O2-C3-C4,115.8
O2-C3-C16,124.2
C4-C3-C16,120.0
C3-C4-C5,120.3
C4-C5-C6,120.6
C5-C6-C7,118.3
C6-C7-S8,119.5
C6-C7-C16,122.1
S8-C7-C16,118.3
C7-S8-O9,107.4
C7-S8-O10,107.8
C7-S8-N11,105.8
O9-S8-O10,122.3

COc1cccc(S(=O)(=O)NCCl)c1

bond,length (Å)
C1-O2,1.416
O2-C3,1.354
C3:C4,1.400
C4:C5,1.382
C5:C6,1.395
C6:C7,1.383
C7-S8,1.759
S8=O9,1.425
S8=O10,1.425
S8-N11,1.647
N11-C12,1.420
C12-Cl13,1.811
C7:C14,1.396
C14:C3,1.389

angle,value (degrees)
C1-O2-C3,116.8
O2-C3-C4,115.8
O2-C3-C14,124.3
C4-C3-C14,119.9
C3-C4-C5,120.4
C4-C5-C6,120.6
C5-C6-C7,118.2
C6-C7-S8,119.5
C6-C7-C14,122.5
S8-C7-C14,118.0
C7-S8-O9,107.9
C7-S8-O10,108.1
C7-S8-N11,106.8
O9-S8-O10,122.9

COc1cccc(S(=O)(=O)NCN(C)C)c1

bond,length (Å)
C1-O2,1.417
O2-C3,1.355
C3:C4,1.399
C4:C5,1.383
C5:C6,1.395
C6:C7,1.386
C7-S8,1.767
S8=O9,1.426
S8=O10,1.427
S8-N11,1.625
N11-C12,1.475
C12-N13,1.434
N13-C14,1.455
N13-C15,1.452
C7:C16,1.396
C16:C3,1.390

angle,value (degrees)
C1-O2-C3,116.9
O2-C3-C4,115.8
O2-C3-C16,124.2
C4-C3-C16,120.0
C3-C4-C5,120.2
C4-C5-C6,120.7
C5-C6-C7,118.3
C6-C7-S8,119.6
C6-C7-C16,122.1
S8-C7-C16,118.2
C7-S8-O9,107.2
C7-S8-O10,107.4
C7-S8-N11,106.3
O9-S8-O10,122.4

COc1cccc(S(=O)(=O)NCOC(C)=O)c1

bond,length (Å)
C1-O2,1.417
O2-C3,1.355
C3:C4,1.400
C4:C5,1.383
C5:C6,1.396
C6:C7,1.384
C7-S8,1.765
S8=O9,1.426
S8=O10,1.424
S8-N11,1.642
N11-C12,1.428
C12-O13,1.437
O13-C14,1.355
C14-C15,1.497
C14=O16,1.202
C7:C17,1.397
C17:C3,1.390

angle,value (degrees)
C1-O2-C3,116.8
O2-C3-C4,115.7
O2-C3-C17,124.3
C4-C3-C17,120.0
C3-C4-C5,120.3
C4-C5-C6,120.6
C5-C6-C7,118.2
C6-C7-S8,119.3
C6-C7-C17,122.4
S8-C7-C17,118.4
C7-S8-O9,108.0
C7-S8-O10,107.2
C7-S8-N11,107.0
O9-S8-O10,122.8

CS(=O)(=O)CNS(=O)(=O)c1cccc(CN)c1

bond,length (Å)
C1-S2,1.761
S2=O3,1.431
S2=O4,1.435
S2-C5,1.785
C5-N6,1.444
N6-S7,1.645
S7=O8,1.425
S7=O9,1.423
S7-C10,1.761
C10:C11,1.393
C11:C12,1.388
C12:C13,1.393
C13:C14,1.393
C14-C15,1.508
C15-N16,1.460
C14:C17,1.394
C17:C10,1.390

angle,value (degrees)
C1-S2-O3,109.4
C1-S2-O4,108.5
C1-S2-C5,103.6
O3-S2-O4,120.5
O3-S2-C5,107.0
O4-S2-C5,106.6
S2-C5-N6,109.0
C5-N6-S7,118.4
N6-S7-O8,105.7
N6-S7-O9,105.4
N6-S7-C10,105.2
O8-S7-O9,122.6
O8-S7-C10,108.0
O9-S7-C10,108.5

CS(=O)(=O)CNS(=O)(=O)c1cccc(CO)c1

bond,length (Å)
C1-S2,1.762
S2=O3,1.432
S2=O4,1.437
S2-C5,1.797
C5-N6,1.438
N6-S7,1.627
S7=O8,1.423
S7=O9,1.425
S7-C10,1.763
C10:C11,1.394
C11:C12,1.387
C12:C13,1.395
C13:C14,1.390
C14-C15,1.499
C15-O16,1.426
C14:C17,1.394
C17:C10,1.387

angle,value (degrees)
C1-S2-O3,108.6
C1-S2-O4,108.1
C1-S2-C5,106.6
O3-S2-O4,120.6
O3-S2-C5,106.2
O4-S2-C5,105.9
S2-C5-N6,112.3
C5-N6-S7,122.9
N6-S7-O8,105.3
N6-S7-O9,106.6
N6-S7-C10,105.9
O8-S7-O9,123.1
O8-S7-C10,108.0
O9-S7-C10,106.8